Enthalpies of isomers, calculated (isolated molecules, 298.15 K):

C9H15FO3 (±0.02 eV):

isomer,enthalpy above the lowest of these (eV)
CC(C)(C)CC(=O)OC(=O)CCF,0.000
COCO[C@]1(F)CCCC[C@H]1C=O,1.051

C6H8O5 (±0.009 eV):

isomer,enthalpy above the lowest of these (eV)
CO[C@H]1COC(=O)[C@@H]1C(=O)O,0.000
CO[C@H]1COC(=O)[C@H]1C(=O)O,0.051

C11H20ClNOS (±0.011 eV):

isomer,enthalpy above the lowest of these (eV)
C[C@H]1CC[C@H]2S[C@H](CO)CC[C@H](Cl)[C@]12N,0.000
C[C@H]1CC[C@H]2S[C@H](CO)CC[C@@H](Cl)[C@]12N,0.022
C[C@H]1CC[C@H]2S[C@@H](CO)CC[C@@H](Cl)[C@]12N,0.126
C[C@H]1CC[C@H]2S[C@H](CO)CC[C@@H](Cl)[C@@]12N,0.216

C4H8N3P (±0.008 eV):

isomer,enthalpy above the lowest of these (eV)
CP(C)/C=C/N=[N+]=[N-],0.000
CP(C)/C=C\N=[N+]=[N-],0.061

C8H15NO2 (±0.009 eV):

isomer,enthalpy above the lowest of these (eV)
CN[C@H]1CCC[C@@H]1C(=O)OC,0.000
CN[C@H]1CCC[C@H]1C(=O)OC,0.032

C7H10O (±0.008 eV):

isomer,enthalpy above the lowest of these (eV)
C#CC/C=C/OCC,0.000
C#CC/C=C\OCC,0.047